Computed positions (Å), relaxed positions (Å), forces (eV/Å, ±0.009) and work on the way back, half of force times distance (eV), distorted molecules. Atoms in the order of the SMILES, hydrogens last

COCCCC[S@@](C)=O:

atom x y z x0 y0 z0 Fx Fy Fz work
C1 0.972 3.124 0.659 0.979 3.102 0.678 -1.020 1.355 3.162 0.012
O2 1.323 1.942 0.094 1.346 1.877 0.090 1.280 -2.308 -1.266 0.092
C3 1.290 0.717 1.011 1.208 0.805 0.998 -5.098 7.044 0.541 0.515
C4 1.623 -0.447 0.369 1.633 -0.476 0.315 0.374 -5.021 -2.466 0.141
C5 0.885 -0.765 -0.929 0.929 -0.727 -1.018 1.217 5.441 -0.761 0.164
C6 -0.557 -0.499 -0.848 -0.590 -0.671 -0.953 2.588 -13.796 -7.861 1.556
S7 -1.176 -1.813 0.156 -1.221 -1.901 0.211 0.390 -2.462 2.599 0.171
C8 -2.827 -1.840 -0.216 -2.949 -1.713 -0.235 -1.897 6.092 5.763 0.448
O9 -0.791 -3.189 -0.308 -0.784 -3.225 -0.297 0.860 0.760 -0.353 -0.013
H10 -0.177 3.169 1.023 -0.066 3.087 1.004 2.258 -0.288 -0.501 0.142
H11 1.064 3.945 -0.072 1.109 3.877 -0.073 0.230 -0.519 0.290 0.023
H12 1.669 3.347 1.616 1.609 3.330 1.543 -1.583 -0.161 -1.880 0.117
H13 1.815 1.063 1.845 1.825 0.984 1.886 1.072 -0.198 1.459 0.043
H14 0.174 0.890 1.216 0.165 0.742 1.339 1.228 -1.369 0.643 0.135
H15 2.627 -0.476 0.103 2.708 -0.442 0.136 2.137 0.174 -0.336 0.084
H16 1.509 -1.368 0.942 1.452 -1.305 1.001 -0.147 0.385 0.883 0.042
H17 1.231 0.017 -1.670 1.255 0.020 -1.741 -0.086 -0.608 0.650 -0.025
H18 1.175 -1.635 -1.399 1.221 -1.706 -1.396 0.092 -2.265 -0.343 0.082
H19 -0.985 0.217 -0.565 -0.951 0.305 -0.621 -5.238 11.238 4.167 0.289
H20 -1.062 -0.855 -1.904 -1.027 -0.903 -1.925 1.238 1.309 1.966 -0.030
H21 -3.209 -0.567 -0.138 -3.274 -0.699 -0.008 0.810 -3.405 0.551 0.234
H22 -3.499 -2.458 0.349 -3.512 -2.427 0.361 0.283 -0.159 0.672 0.000
H23 -3.039 -1.883 -1.133 -3.062 -1.937 -1.294 -0.988 -1.242 -7.578 0.655

Sum of the work: 4.878 eV. Energy above the relaxed shape: 4.885 eV

N#CCOC(=O)CC(=O)OO:

atom x y z x0 y0 z0 Fx Fy Fz work
N1 -1.229 -0.811 4.069 -1.229 -0.811 4.069 -0.020 -0.063 0.075 0.000
C2 -0.967 -0.078 3.217 -0.967 -0.078 3.217 0.020 0.070 -0.085 0.000
C3 -0.668 0.863 2.131 -0.668 0.863 2.131 0.002 -0.036 -0.018 0.000
O4 -0.679 0.207 0.864 -0.679 0.207 0.864 -0.005 0.039 0.033 0.000
C5 0.441 -0.498 0.592 0.441 -0.498 0.592 -0.272 -0.069 -0.064 0.000
O6 1.357 -0.618 1.351 1.357 -0.618 1.351 0.084 -0.027 0.008 0.000
C7 0.356 -1.095 -0.788 0.356 -1.095 -0.788 -2.963 -1.744 -0.367 0.000
C8 0.447 -0.008 -1.826 0.447 -0.008 -1.826 -0.214 -0.125 -0.061 0.000
O9 0.909 1.094 -1.674 0.909 1.094 -1.674 0.020 -0.023 0.054 0.000
O10 -0.044 -0.440 -2.996 -0.044 -0.440 -2.996 0.000 0.010 -0.018 0.000
O11 0.098 0.572 -4.006 0.098 0.572 -4.006 0.002 -0.016 -0.018 0.000
H12 0.298 1.327 2.309 0.298 1.327 2.309 0.012 0.011 0.012 0.000
H13 -1.447 1.615 2.080 -1.447 1.615 2.080 -0.002 0.011 0.000 0.000
H14 1.193 -1.776 -0.925 1.193 -1.776 -0.925 -0.137 -0.098 -0.017 0.000
H15 -0.761 -1.753 -0.938 -0.575 -1.642 -0.913 3.462 2.037 0.459 0.441
H16 0.509 1.289 -3.482 0.509 1.289 -3.482 0.011 0.022 0.005 0.000

Sum of the work: 0.441 eV. Energy above the relaxed shape: 0.538 eV